A distorted molecule: calculated positions (Å) and forces (eV/Å, ±0.009); atoms in the order of the SMILES, hydrogens last

O=C(O)CC(=O)F

Energy above the relaxed shape: 0.388 eV

atom	x (Å)	y (Å)	z (Å)	Fx (eV/Å)	Fy (eV/Å)	Fz (eV/Å)
O1	-0.501	-1.342	0.914	1.938	-6.829	3.368
C2	-0.743	-0.352	0.443	-3.026	6.347	-3.139
O3	-1.975	0.263	0.563	0.346	-0.071	0.048
C4	0.140	0.463	-0.453	0.585	-0.795	-0.312
C5	1.543	-0.115	-0.413	-0.587	-0.482	-2.662
O6	2.054	-0.680	-1.347	-0.263	0.755	1.816
F7	2.129	0.096	0.744	0.528	-0.075	0.451
H8	-2.531	-0.303	1.122	0.294	0.125	-0.205
H9	-0.230	0.464	-1.482	0.053	-0.167	0.272
H10	0.122	1.456	-0.096	0.132	1.192	0.365

Bond to hydrogen, length, relaxed length, force on H away from its neighbour:
O3–H8 0.971 0.966 -0.359
C4–H9 1.093 1.088 -0.274
C4–H10 1.055 1.088 1.243